Conformers of CCc1ccc(C(C)=O)nn1 (computed, isolated molecules, atoms numbered as in the SMILES, hydrogens last, ±0.1 kcal/mol)

{"conformer": "1", "shape": "C1-C2-C3-C4 85°; C5-C6-C7-C8 179°", "energy_above_the_lowest_kcal_per_mol": 0.00}
{"conformer": "2", "shape": "C1-C2-C3-C4 -93°; C5-C6-C7-C8 -12°", "energy_above_the_lowest_kcal_per_mol": 7.11}